Isomers of C17H16N2O, calculated (isolated molecules, 298.15 K, ±4 kJ/mol)

isomer: enthalpy above the lowest of these (kJ/mol)
- CC(=O)c1c2cnccc2cc2cccc(N(C)C)c12: 0.0
- CN(C)c1cccc(Oc2ccnc3ccccc23)c1: 20.8
- C=Cc1cccnc1CC(=O)c1ccc2c(c1)NCC2: 25.1
- CC(=O)c1c(C)ccc(NN)c1C#Cc1ccccc1: 186.1